Calculated conformers (gas phase, atoms numbered as in the SMILES, hydrogens last, ±0.1 kcal/mol):

**CC#C[C@@H]1O[C@H]1[S@@](C)=O**

conformer  shape             ΔE (kcal/mol)
1          O5-C6-S7-C8 -59°  0.00
2          O5-C6-S7-C8 160°  2.25

**CC#C[C@@H]1O[C@H]1[S@](C)=O**

conformer  shape             ΔE (kcal/mol)
1          O5-C6-S7-C8 -70°  0.00
2          O5-C6-S7-C8 -71°  0.00